Conformers (calculated, gas phase, atoms numbered as in the SMILES, hydrogens last, from a machine-learned potential, ±0.4 kJ/mol):

CP(C)/C=C/C=C/C=C/[N+](=O)[O-]

conformer	shape	energy above the lowest (kJ/mol)
1	C1-P2-C4-C5 -131°; C4-C5-C6-C7 -180°; C6-C7-C8-C9 180°; C8-C9-N10-O11 -180°	0.0
2	C1-P2-C4-C5 -51°; C4-C5-C6-C7 -180°; C6-C7-C8-C9 -180°; C8-C9-N10-O11 0°	12.2
3	C1-P2-C4-C5 22°; C4-C5-C6-C7 16°; C6-C7-C8-C9 -180°; C8-C9-N10-O11 -180°	12.8
4	C1-P2-C4-C5 125°; C4-C5-C6-C7 5°; C6-C7-C8-C9 179°; C8-C9-N10-O11 180°	13.5
5	C1-P2-C4-C5 -126°; C4-C5-C6-C7 -180°; C6-C7-C8-C9 -24°; C8-C9-N10-O11 1°	13.6

CP(C)/C=C/C=C\C=C\[N+](=O)[O-]

conformer	shape	energy above the lowest (kJ/mol)
1	C1-P2-C4-C5 176°; C4-C5-C6-C7 178°; C6-C7-C8-C9 180°; C8-C9-N10-O11 0°	0.0
2	C1-P2-C4-C5 138°; C4-C5-C6-C7 -41°; C6-C7-C8-C9 171°; C8-C9-N10-O11 -180°	5.7
3	C1-P2-C4-C5 51°; C4-C5-C6-C7 179°; C6-C7-C8-C9 180°; C8-C9-N10-O11 180°	6.7

C=C/C=C(\CF)C(=O)COC

conformer	shape	energy above the lowest (kJ/mol)
1	C1-C2-C3-C4 179°; C3-C4-C5-F6 69°; C3-C4-C7-O8 169°; C4-C7-C9-O10 -46°; C7-C9-O10-C11 -64°	0.0
2	C1-C2-C3-C4 178°; C3-C4-C5-F6 117°; C3-C4-C7-O8 -19°; C4-C7-C9-O10 -55°; C7-C9-O10-C11 -69°	3.6
3	C1-C2-C3-C4 -179°; C3-C4-C5-F6 -134°; C3-C4-C7-O8 20°; C4-C7-C9-O10 41°; C7-C9-O10-C11 -175°	5.3
4	C1-C2-C3-C4 180°; C3-C4-C5-F6 1°; C3-C4-C7-O8 180°; C4-C7-C9-O10 -177°; C7-C9-O10-C11 -77°	5.8

O=C(O)CC(=O)[C@@H]1CO1

conformer	shape	energy above the lowest (kJ/mol)
1	O1-C2-O3-H10 0°; O1-C2-C4-C5 -27°; C2-C4-C5-O6 119°; C4-C5-C7-C8 75°	0.0
2	O1-C2-O3-H10 0°; O1-C2-C4-C5 149°; C2-C4-C5-O6 121°; C4-C5-C7-C8 81°	8.1

O=C(N[C@@H]1CN[C@@H]2CCN[C@@H]2C1)OCc1nc(Cl)c(NO)s1

conformer	shape	energy above the lowest (kJ/mol)
1	O1-C2-N3-C4 -165°; C2-N3-C4-C5 -173°; O1-C2-O13-C14 8°; C2-O13-C14-C15 80°; O13-C14-C15-N16 98°; N3 on C4 axial; C8 on C7 equatorial; N10 on C11 axial	0.0
2	O1-C2-N3-C4 -173°; C2-N3-C4-C5 -75°; O1-C2-O13-C14 4°; C2-O13-C14-C15 87°; O13-C14-C15-N16 -170°; N3 on C4 axial; C8 on C7 equatorial; N10 on C11 axial	13.9
3	O1-C2-N3-C4 -175°; C2-N3-C4-C5 -73°; O1-C2-O13-C14 -3°; C2-O13-C14-C15 -178°; O13-C14-C15-N16 94°; N3 on C4 axial; C8 on C7 equatorial; N10 on C11 axial	14.9
4	O1-C2-N3-C4 11°; C2-N3-C4-C5 -162°; O1-C2-O13-C14 0°; C2-O13-C14-C15 172°; O13-C14-C15-N16 148°; N3 on C4 equatorial; C8 on C7 axial; N10 on C11 equatorial	17.3
5	O1-C2-N3-C4 172°; C2-N3-C4-C5 69°; O1-C2-O13-C14 -5°; C2-O13-C14-C15 -177°; O13-C14-C15-N16 87°; N3 on C4 equatorial; C8 on C7 axial; N10 on C11 equatorial	22.5

O=C(N[C@@H]1CN[C@H]2CCN[C@@H]2C1)OCc1nc(Cl)c(NO)s1

conformer	shape	energy above the lowest (kJ/mol)
1	O1-C2-N3-C4 -1°; C2-N3-C4-C5 -82°; O1-C2-O13-C14 -1°; C2-O13-C14-C15 -82°; O13-C14-C15-N16 -108°; N3 on C4 equatorial; C8 on C7 equatorial; N10 on C11 equatorial	0.0
2	O1-C2-N3-C4 7°; C2-N3-C4-C5 -146°; O1-C2-O13-C14 0°; C2-O13-C14-C15 81°; O13-C14-C15-N16 110°; N3 on C4 equatorial; C8 on C7 equatorial; N10 on C11 equatorial	1.3
3	O1-C2-N3-C4 -3°; C2-N3-C4-C5 68°; O1-C2-O13-C14 0°; C2-O13-C14-C15 82°; O13-C14-C15-N16 112°; N3 on C4 equatorial; C8 on C7 equatorial; N10 on C11 equatorial	2.9
4	O1-C2-N3-C4 10°; C2-N3-C4-C5 -158°; O1-C2-O13-C14 0°; C2-O13-C14-C15 161°; O13-C14-C15-N16 152°; N3 on C4 equatorial; C8 on C7 equatorial; N10 on C11 equatorial	7.3
5	O1-C2-N3-C4 -8°; C2-N3-C4-C5 -75°; O1-C2-O13-C14 1°; C2-O13-C14-C15 180°; O13-C14-C15-N16 -106°; N3 on C4 equatorial; C8 on C7 equatorial; N10 on C11 equatorial	8.6